Distorted molecules, calculated forces (nN, ±0.014) and positions (pm). Atoms in the order of the SMILES, hydrogens last

**C=C[C@@H](NC(C)=O)OC(=O)CC(C)=O**

Energy above the relaxed shape: 89 zJ

Forces:
C1 5.462 1.743 1.562
C2 0.462 0.163 0.100
C3 0.040 -0.052 0.114
N4 -0.033 -0.028 0.093
C5 -0.038 -0.039 -0.021
C6 0.005 0.034 -0.049
O7 0.012 0.008 0.006
O8 -0.007 -0.001 -0.024
C9 0.027 0.010 -0.035
O10 -0.004 0.008 0.004
C11 -0.024 0.017 0.011
C12 0.020 -0.004 0.016
C13 0.010 -0.021 -0.018
O14 -0.008 0.008 0.006
H15 0.271 0.148 -0.044
H16 -6.199 -2.036 -1.670
H17 0.017 0.046 -0.072
H18 -0.004 0.019 -0.012
H19 0.005 0.001 -0.032
H20 0.001 -0.020 0.007
H21 0.000 -0.004 0.034
H22 -0.012 0.002 0.012
H23 0.008 -0.008 0.001
H24 0.001 -0.009 0.003
H25 -0.009 0.001 0.002
H26 -0.004 0.002 -0.003
H27 0.002 0.009 0.010

Positions:
C1 47.0 148.2 -337.8
C2 -25.1 69.5 -258.3
C3 19.9 17.6 -125.5
N4 130.0 89.0 -71.7
C5 205.4 33.5 28.8
C6 312.0 122.7 86.4
O7 189.5 -81.5 64.7
O8 -89.6 29.0 -30.4
C9 -174.7 -75.2 -27.1
O10 -171.7 -166.8 -105.3
C11 -269.2 -61.8 89.0
C12 -198.4 -82.1 222.9
C13 -98.1 -193.6 230.3
O14 -225.4 -11.3 317.0
H15 8.0 180.2 -433.2
H16 166.5 187.2 -306.1
H17 -123.1 35.2 -288.6
H18 46.0 -87.9 -130.9
H19 130.4 189.0 -82.1
H20 294.2 228.2 66.4
H21 317.4 105.9 193.5
H22 407.6 94.5 42.6
H23 -315.0 36.8 90.0
H24 -346.0 -138.3 78.5
H25 -8.1 -165.2 175.2
H26 -72.2 -212.6 334.0
H27 -137.4 -283.8 183.3

Bond to hydrogen, length, relaxed length, force on H away from its neighbour:
C1–H15 107.9 107.9 -0.015
C1–H16 129.6 108.1 -6.735
C2–H17 108.2 108.2 -0.010
C3–H18 108.8 108.8 -0.019
N4–H19 100.5 100.5 0.004
C6–H20 108.8 108.8 -0.021
C6–H21 108.5 108.5 0.034
C6–H22 108.9 108.9 -0.016
C11–H23 108.7 108.7 -0.011
C11–H24 108.9 108.9 0.005
C13–H25 109.3 109.3 -0.008
C13–H26 108.6 108.6 -0.004
C13–H27 109.0 109.0 -0.012

**C=CC[C@@H]1C=CCC[C@@H]1O**

Energy above the relaxed shape: 60 zJ

Forces:
C1 0.210 0.108 0.169
C2 4.937 6.414 5.969
C3 0.092 0.157 0.116
C4 -0.031 0.016 -0.019
C5 0.043 -0.019 -0.033
C6 -0.060 0.044 0.029
C7 0.010 -0.032 0.033
C8 0.031 -0.035 -0.023
C9 -0.011 0.017 -0.005
O10 0.023 0.005 0.005
H11 -0.040 0.025 -0.019
H12 -0.028 -0.013 -0.020
H13 -5.193 -6.641 -6.209
H14 0.021 -0.038 0.006
H15 0.015 0.000 -0.009
H16 -0.006 -0.019 0.010
H17 -0.013 0.015 0.009
H18 0.024 -0.016 -0.018
H19 0.004 0.014 -0.009
H20 0.000 -0.002 0.001
H21 -0.012 0.013 0.006
H22 -0.008 -0.007 0.004
H23 0.002 -0.003 0.009
H24 -0.009 -0.005 -0.003

Positions:
C1 -111.7 265.0 -221.9
C2 -72.5 137.7 -227.5
C3 41.1 80.0 -149.1
C4 -5.2 -28.8 -51.3
C5 -89.9 28.5 59.4
C6 -86.4 -16.2 185.3
C7 -0.3 -130.5 230.4
C8 62.6 -204.5 112.7
C9 112.6 -106.4 7.5
O10 211.3 -19.3 61.4
H11 -60.4 336.5 -158.9
H12 -194.9 301.0 -280.6
H13 -120.0 77.2 -284.1
H14 93.0 159.1 -94.9
H15 113.7 35.2 -217.5
H16 -65.7 -100.4 -108.2
H17 -155.0 111.2 33.7
H18 -148.2 32.2 260.1
H19 -59.6 -199.6 290.7
H20 77.8 -93.0 297.3
H21 145.1 -267.1 146.6
H22 -11.7 -269.7 66.2
H23 163.6 -160.0 -72.6
H24 167.2 40.1 122.9

Bond to hydrogen, length, relaxed length, force on H away from its neighbour:
C1–H11 108.2 108.2 -0.014
C1–H12 108.0 108.0 0.028
C2–H13 95.5 108.5 10.470
C3–H14 109.0 109.0 -0.015
C3–H15 109.3 109.3 0.016
C4–H16 109.7 109.7 0.011
C5–H17 108.3 108.3 0.017
C6–H18 108.4 108.4 -0.033
C7–H19 109.2 109.2 -0.016
C7–H20 109.5 109.5 0.000
C8–H21 109.0 109.0 -0.015
C8–H22 109.2 109.2 0.008
C9–H23 109.0 109.0 -0.004
O10–H24 96.2 96.2 -0.001

**C=C[C@@H](Cl)N/C=C\c1ccc(C)cc1**

Energy above the relaxed shape: 120 zJ

Forces:
C1 -0.190 -0.542 0.650
C2 -2.196 0.052 -5.236
C3 1.485 -3.519 3.621
Cl4 0.179 0.114 -0.391
N5 0.971 5.808 0.941
C6 -1.395 4.952 -4.941
C7 3.206 -0.146 6.277
C8 -0.673 -3.544 -1.508
C9 -0.016 2.060 0.431
C10 0.090 0.925 -1.355
C11 0.795 1.192 -2.845
C12 -0.498 -1.052 -0.221
C13 -0.475 3.851 3.336
C14 -0.325 -3.367 2.584
H15 -0.341 0.037 -0.040
H16 1.246 0.537 0.495
H17 -0.189 -0.336 2.072
H18 0.083 1.799 0.377
H19 -0.582 -3.693 -1.259
H20 -0.570 -2.998 0.186
H21 -1.356 -0.875 -1.972
H22 0.231 -0.728 -0.762
H23 -0.184 -0.501 1.418
H24 0.014 0.310 0.333
H25 0.499 -0.218 0.741
H26 -0.010 -0.180 -0.709
H27 0.093 -0.853 -1.017
H28 0.109 0.917 -1.206

Positions:
C1 249.3 -152.2 268.3
C2 139.9 -213.6 312.0
C3 24.6 -250.0 212.7
Cl4 -132.6 -198.6 301.1
N5 39.6 -201.1 85.5
C6 -49.2 -243.0 -10.7
C7 -99.1 -165.0 -116.0
C8 -78.3 -16.8 -123.8
C9 -42.0 34.8 -247.3
C10 -26.0 172.1 -260.2
C11 -46.8 258.2 -150.7
C12 -29.5 409.2 -168.5
C13 -83.9 200.8 -33.0
C14 -102.5 68.0 -18.5
H15 271.7 -129.2 165.3
H16 322.0 -131.0 342.5
H17 122.2 -241.3 411.2
H18 12.4 -362.0 206.6
H19 54.8 -94.2 93.6
H20 -67.6 -344.8 -11.6
H21 -149.3 -217.6 -190.3
H22 -29.2 -28.7 -331.6
H23 -0.9 214.7 -359.9
H24 62.4 426.2 -224.7
H25 -111.7 449.9 -230.5
H26 -26.1 460.2 -71.2
H27 -99.8 267.5 54.4
H28 -132.2 22.6 78.5

Bond to hydrogen, length, relaxed length, force on H away from its neighbour:
C1–H15 107.9 108.0 -0.025
C1–H16 106.0 108.0 1.308
C2–H17 104.5 108.1 2.088
C3–H18 112.8 108.7 -1.815
N5–H19 108.3 101.0 -3.822
C6–H20 103.5 108.2 3.050
C7–H21 104.0 108.1 2.507
C9–H22 106.3 108.3 1.067
C10–H23 111.3 108.2 -1.504
C12–H24 109.1 108.9 -0.111
C12–H25 110.7 109.0 -0.866
C12–H26 109.9 108.8 -0.711
C13–H27 111.1 108.1 -1.326
C14–H28 111.1 108.3 -1.456

**Cl[C@@H](CCCc1ccccc1)c1ccccc1**

Energy above the relaxed shape: 428 zJ

Forces:
Cl1 0.282 -0.011 0.058
C2 3.589 -2.634 0.356
C3 -7.421 0.628 2.079
C4 4.998 -4.707 5.180
C5 8.321 -4.157 -6.312
C6 -2.341 1.596 2.024
C7 0.435 2.885 -4.409
C8 2.636 -4.865 -1.390
C9 2.562 -0.970 -0.305
C10 3.553 -6.002 5.855
C11 -7.296 6.031 -1.118
C12 -1.060 1.626 1.495
C13 2.464 -1.231 1.545
C14 -9.413 7.474 -0.146
C15 8.668 -9.291 1.082
C16 4.996 -1.722 -6.370
C17 -3.843 1.874 4.433
H18 -1.014 1.822 -0.727
H19 0.478 0.335 -0.283
H20 3.473 -1.510 -2.313
H21 -5.088 5.700 -3.546
H22 0.916 -0.118 -1.123
H23 -4.170 2.820 5.613
H24 -1.410 -0.746 0.051
H25 0.712 -0.953 0.042
H26 -1.707 2.312 1.346
H27 -1.103 1.257 -0.819
H28 -0.355 0.966 -0.976
H29 0.896 -0.501 -0.108
H30 -0.629 0.262 -0.566
H31 1.030 0.184 -2.850
H32 -1.584 0.891 2.281
H33 -1.493 0.382 -0.066
H34 -0.086 0.371 -0.012

Positions:
Cl1 -358.4 -111.7 48.6
C2 -246.6 -1.4 -40.7
C3 -144.9 63.8 59.5
C4 -64.4 172.1 -4.6
C5 23.4 235.5 104.6
C6 123.3 128.4 160.8
C7 226.0 73.6 91.4
C8 316.6 -12.9 145.3
C9 293.6 -63.7 272.0
C10 189.6 -8.9 342.5
C11 113.2 82.8 291.7
C12 -172.2 -79.0 -151.1
C13 -195.7 -45.6 -282.3
C14 -113.1 -108.7 -381.2
C15 -33.0 -201.6 -349.9
C16 -12.7 -242.2 -211.5
C17 -71.5 -173.9 -117.6
H18 -311.6 67.4 -86.2
H19 -93.5 -15.3 113.8
H20 -224.3 112.4 138.7
H21 -123.6 241.3 -39.6
H22 -4.4 128.7 -81.3
H23 -27.2 280.6 175.9
H24 93.6 312.8 62.4
H25 235.2 115.6 -9.3
H26 394.1 -69.4 82.1
H27 359.6 -141.6 317.0
H28 175.7 -50.7 444.1
H29 28.6 124.5 349.3
H30 -264.4 33.0 -304.8
H31 -151.3 -82.7 -475.2
H32 28.7 -251.7 -432.4
H33 72.2 -310.6 -191.3
H34 -53.7 -199.6 -13.7

Bond to hydrogen, length, relaxed length, force on H away from its neighbour:
C2–H18 105.0 108.9 2.136
C3–H19 108.8 109.1 -0.159
C3–H20 122.2 109.2 -4.355
C4–H21 97.6 109.3 8.402
C4–H22 106.6 109.3 1.371
C5–H23 98.4 109.1 7.506
C5–H24 112.6 109.3 -1.410
C7–H25 109.5 108.3 -0.344
C8–H26 114.9 108.1 -3.030
C9–H27 111.6 108.1 -1.860
C10–H28 110.7 108.0 -1.216
C11–H29 110.5 108.2 -0.931
C13–H30 106.8 108.3 0.717
C14–H31 104.7 108.1 2.228
C15–H32 114.6 108.0 -2.886
C16–H33 110.9 108.0 -1.391
C17–H34 108.5 108.2 -0.113